**Computed conformers (isolated molecules, atoms numbered as in the SMILES, hydrogens last, machine-learned potential, ±0.004 eV)**

O=[N+]([O-])[C@H](CC1(CCO)CCC1)B(O)O

{"conformer": "1", "shape": "O1-N2-C4-C5 69°; N2-C4-C5-C6 -178°; C4-C5-C6-C7 -54°; C5-C6-C7-C8 -59°; C6-C7-C8-O9 75°; hydrogen bond O15-H···O1 1.97 Å", "relative_energy_ev": 0.000}
{"conformer": "2", "shape": "O1-N2-C4-C5 -127°; N2-C4-C5-C6 80°; C4-C5-C6-C7 -64°; C5-C6-C7-C8 -176°; C6-C7-C8-O9 -176°; hydrogen bond O15-H···O3 2.05 Å", "relative_energy_ev": 0.109}
{"conformer": "3", "shape": "O1-N2-C4-C5 -119°; N2-C4-C5-C6 60°; C4-C5-C6-C7 52°; C5-C6-C7-C8 55°; C6-C7-C8-O9 171°", "relative_energy_ev": 0.274}
{"conformer": "4", "shape": "O1-N2-C4-C5 76°; N2-C4-C5-C6 -52°; C4-C5-C6-C7 -56°; C5-C6-C7-C8 -63°; C6-C7-C8-O9 74°", "relative_energy_ev": 0.421}

O=C(O)C/C=C/C=C\[N+](=O)[O-]

{"conformer": "1", "shape": "O1-C2-O3-H12 0°; O1-C2-C4-C5 -12°; C2-C4-C5-C6 -133°; C5-C6-C7-C8 179°; C7-C8-N9-O10 2°", "relative_energy_ev": 0.000}
{"conformer": "2", "shape": "O1-C2-O3-H12 1°; O1-C2-C4-C5 -128°; C2-C4-C5-C6 120°; C5-C6-C7-C8 -179°; C7-C8-N9-O10 1°", "relative_energy_ev": 0.033}

O=C(O)C/C=C\C=C/[N+](=O)[O-]

{"conformer": "1", "shape": "O1-C2-O3-H12 1°; O1-C2-C4-C5 -99°; C2-C4-C5-C6 79°; C5-C6-C7-C8 178°; C7-C8-N9-O10 -3°", "relative_energy_ev": 0.000}
{"conformer": "2", "shape": "O1-C2-O3-H12 1°; O1-C2-C4-C5 13°; C2-C4-C5-C6 150°; C5-C6-C7-C8 178°; C7-C8-N9-O10 3°", "relative_energy_ev": 0.007}
{"conformer": "3", "shape": "O1-C2-O3-H12 -1°; O1-C2-C4-C5 -12°; C2-C4-C5-C6 -145°; C5-C6-C7-C8 -48°; C7-C8-N9-O10 -27°", "relative_energy_ev": 0.131}
{"conformer": "4", "shape": "O1-C2-O3-H12 -2°; O1-C2-C4-C5 25°; C2-C4-C5-C6 120°; C5-C6-C7-C8 -56°; C7-C8-N9-O10 178°", "relative_energy_ev": 0.164}
{"conformer": "5", "shape": "O1-C2-O3-H12 0°; O1-C2-C4-C5 126°; C2-C4-C5-C6 -136°; C5-C6-C7-C8 -49°; C7-C8-N9-O10 -20°", "relative_energy_ev": 0.171}

O=C(O)C/C=C\C=C\[N+](=O)[O-]

{"conformer": "1", "shape": "O1-C2-O3-H12 0°; O1-C2-C4-C5 -8°; C2-C4-C5-C6 -145°; C5-C6-C7-C8 -179°; C7-C8-N9-O10 180°", "relative_energy_ev": 0.000}
{"conformer": "2", "shape": "O1-C2-O3-H12 0°; O1-C2-C4-C5 -121°; C2-C4-C5-C6 116°; C5-C6-C7-C8 178°; C7-C8-N9-O10 1°", "relative_energy_ev": 0.032}
{"conformer": "3", "shape": "O1-C2-O3-H12 -1°; O1-C2-C4-C5 -22°; C2-C4-C5-C6 87°; C5-C6-C7-C8 -178°; C7-C8-N9-O10 -178°", "relative_energy_ev": 0.042}
{"conformer": "4", "shape": "O1-C2-O3-H12 -1°; O1-C2-C4-C5 -40°; C2-C4-C5-C6 99°; C5-C6-C7-C8 -45°; C7-C8-N9-O10 -177°", "relative_energy_ev": 0.107}
{"conformer": "5", "shape": "O1-C2-O3-H12 0°; O1-C2-C4-C5 -4°; C2-C4-C5-C6 -151°; C5-C6-C7-C8 -33°; C7-C8-N9-O10 178°", "relative_energy_ev": 0.117}

C=CCC(=N)O

{"conformer": "1", "shape": "C1-C2-C3-C4 -110°; C2-C3-C4-N5 15°; C3-C4-O6-H13 -178°", "relative_energy_ev": 0.000}
{"conformer": "2", "shape": "C1-C2-C3-C4 -117°; C2-C3-C4-N5 -107°; C3-C4-O6-H13 -178°", "relative_energy_ev": 0.067}
{"conformer": "3", "shape": "C1-C2-C3-C4 -10°; C2-C3-C4-N5 -52°; C3-C4-O6-H13 179°", "relative_energy_ev": 0.092}
{"conformer": "4", "shape": "C1-C2-C3-C4 -111°; C2-C3-C4-N5 -134°; C3-C4-O6-H13 -10°", "relative_energy_ev": 0.121}
{"conformer": "5", "shape": "C1-C2-C3-C4 16°; C2-C3-C4-N5 -125°; C3-C4-O6-H13 -13°", "relative_energy_ev": 0.174}

N/N=C\c1ccc(Cl)cc1

{"conformer": "1", "shape": "H11-N1-N2-C3 -32°; N2-C3-C4-C5 -37°", "relative_energy_ev": 0.000}
{"conformer": "2", "shape": "H11-N1-N2-C3 -156°; N2-C3-C4-C5 -112°", "relative_energy_ev": 0.085}